**Enthalpies of isomers, computed (isolated molecules, 298.15 K, ±0.2 kcal/mol)**

C11H12O3S

isomer: relative enthalpy (kcal/mol)
COc1ccc(C(=O)/C=C\[C@@H](O)S)cc1: 0.4
COc1ccc(C(=O)/C=C/[C@@H](O)S)cc1: 0.0

C8H13NO2

CC(=O)N[C@@H](O)/C=C\C1CC1: 0.5
CC(=O)N[C@@H](O)/C=C/C1CC1: 0.0